# Isomers of C9H8F3N (calculated, gas phase, 298.15 K, from a machine-learned potential, ±1 kJ/mol)

isomer	enthalpy above the lowest of these (kJ/mol)
N/C=C\c1ccc(C(F)(F)F)cc1	0
N/C=C/c1ccc(C(F)(F)F)cc1	0